## Geometry (calculated, isolated molecules, Å, at the energy minimum)

### C=C/C=C(\C=O)C(=O)c1ccc(C)cc1, C13H12O2

Rotational constants (GHz): 1.074, 0.327, 0.272

27
C=C/C=C(\C=O)C(=O)c1ccc(C)cc1
H -1.20 -0.34 0.78
H -1.57 -2.01 -3.25
C 0.10 -1.01 -1.57
O -3.09 -0.69 -3.33
C -1.37 0.97 -1.58
H -3.18 1.46 -2.69
C -2.52 3.10 -1.53
C -2.45 1.85 -2.00
C 2.02 -1.05 -0.01
H 2.63 -1.32 -0.86
C 0.66 -0.82 -0.20
C -2.00 -1.05 -2.93
H 1.84 0.16 4.37
C 0.44 -0.40 2.17
C -0.13 -0.50 0.90
H -0.65 1.42 -0.90
H -0.19 -0.15 3.02
C 2.58 -0.93 1.25
H 3.44 -0.17 3.68
H -3.32 3.77 -1.84
O 0.65 -1.74 -2.37
C 1.80 -0.61 2.36
C -1.15 -0.30 -1.97
C 2.41 -0.52 3.73
H 2.41 -1.50 4.21
H 3.65 -1.10 1.38
H -1.79 3.49 -0.83

### CS(=O)(=O)[C@]1(/N=C/[C@H]2CCCS2)[C@@H](/N=C\c2ccccc2)[C@H]1Cl, C16H19ClN2O2S2

Rotational constants (GHz): 0.207, 0.180, 0.139

42
CS(=O)(=O)[C@]1(/N=C/[C@H]2CCCS2)[C@@H](/N=C\c2ccccc2)[C@H]1Cl
H -3.15 0.94 -2.71
S -0.27 3.79 -0.81
C 2.77 -2.18 -1.17
C 1.01 3.20 1.47
H -0.86 3.97 2.19
C 3.71 -3.10 0.84
C -1.18 2.80 0.43
C -3.18 -0.11 -3.00
H 4.59 -3.31 -1.10
C -0.48 3.05 1.77
C 1.11 4.19 0.32
H -3.14 -2.56 -0.38
N -0.70 -1.19 1.54
H 2.05 4.11 -0.23
C 1.70 -1.67 -0.44
H -0.69 2.24 2.46
H 0.95 -1.09 -0.96
H 1.43 2.24 1.17
C -1.12 1.36 0.04
H -0.72 -2.45 -0.22
O -1.88 -2.33 -2.54
H 4.49 -3.66 1.34
C 2.66 -2.58 1.57
H -3.07 -0.22 -4.08
Cl -3.77 -1.27 1.51
C 0.54 -1.34 1.78
H 1.00 5.22 0.67
C -2.75 -1.74 0.19
H -2.22 3.12 0.44
C -2.01 -0.67 -0.55
S -1.78 -0.92 -2.29
H 2.62 -2.71 2.65
C 3.77 -2.91 -0.53
H -4.08 -0.60 -2.65
H -0.13 0.90 0.00
H 1.56 3.55 2.34
C -1.25 -1.67 0.32
O -0.59 -0.21 -2.68
C 1.63 -1.88 0.94
H 0.86 -1.03 2.78
H 2.81 -2.01 -2.24
N -2.19 0.71 -0.20

### CS(=O)(=O)[C@]1(/N=C/[C@H]2CCCS2)[C@@H](Cl)[C@@H]1/N=C\c1ccccc1, C16H19ClN2O2S2

Rotational constants (GHz): 0.401, 0.117, 0.099

42
CS(=O)(=O)[C@]1(/N=C/[C@H]2CCCS2)[C@@H](Cl)[C@@H]1/N=C\c1ccccc1
O 0.32 -2.95 -0.66
H -1.81 4.90 -3.38
H -0.90 -3.64 2.80
C -0.89 -0.75 1.16
H -2.29 2.48 -2.17
C 0.47 -0.38 0.67
C -0.67 -0.56 -0.31
H -0.98 4.15 -5.53
C -0.48 3.76 -4.64
H 2.31 0.38 4.62
C -0.54 -2.65 2.53
H 0.18 -0.19 3.52
H 1.52 -4.23 3.04
C -0.48 3.68 -2.21
H -2.77 -1.79 -1.83
C -0.65 1.22 -1.75
C 0.95 -0.94 3.64
C -0.76 4.60 -3.40
H 4.06 -1.34 4.92
N -1.27 -2.03 1.69
H 0.59 3.46 -2.17
S -1.15 2.10 -4.28
H -2.45 -2.88 -0.43
O -0.10 -1.54 -2.66
N -1.35 0.53 -0.94
H 0.58 3.69 -4.84
C -2.15 -2.59 -1.44
H -0.14 5.49 -3.38
C 2.14 -0.62 4.27
C 1.70 -3.22 3.38
H 1.24 -1.14 0.66
C 3.13 -1.59 4.44
C 0.72 -2.24 3.18
H -1.48 0.07 1.56
C 2.90 -2.89 3.99
S -0.50 -2.00 -1.36
H 0.40 1.01 -1.96
H 3.66 -3.65 4.13
H -0.77 4.12 -1.26
C -1.25 2.39 -2.47
H -2.14 -3.44 -2.11
Cl 1.11 1.22 0.96

### CC(=O)N[C@H]1C[C@H]2CCCC[C@H]2O1, C10H17NO2

Rotational constants (GHz): 1.599, 0.471, 0.453

30
CC(=O)N[C@H]1C[C@H]2CCCC[C@H]2O1
H -3.55 0.15 0.39
H 3.67 -1.31 1.15
C -0.78 -0.79 -1.34
C 0.71 1.30 0.51
H 0.06 2.55 -1.12
H -1.97 1.90 0.49
C -2.61 -0.11 0.87
H -3.07 -2.21 0.81
H -1.73 -2.71 -1.23
C 0.26 1.50 -0.94
O 3.35 1.70 -0.14
C -1.04 0.69 -1.02
H -2.75 0.02 1.94
H 4.72 -0.58 -0.08
H -1.74 1.10 -1.75
C -1.57 0.89 0.40
C -1.95 -1.68 -0.97
H 4.73 0.05 1.56
H 1.03 1.17 -1.64
H -1.37 -1.86 1.09
H 0.11 -1.13 -0.80
H -0.54 -0.87 -2.41
H 1.55 -0.48 1.24
C 4.10 -0.38 0.78
C 3.06 0.65 0.40
H -2.84 -1.39 -1.54
H 1.04 2.24 0.95
N 1.77 0.33 0.68
C -2.25 -1.55 0.52
O -0.40 0.79 1.22

### CC(=O)N[C@H]1C[C@H]2CCCC[C@@H]2O1, C10H17NO2

Rotational constants (GHz): 2.022, 0.396, 0.368

30
CC(=O)N[C@H]1C[C@H]2CCCC[C@@H]2O1
H -2.61 -0.27 2.13
H -2.55 -1.79 -1.38
H 0.52 2.73 -0.79
C 1.12 1.06 0.35
C -0.78 -0.24 0.98
C -0.20 1.15 1.14
C -2.00 -2.34 -0.61
C 3.68 1.68 -0.82
O 2.49 3.40 -1.98
H -2.08 -2.59 1.53
N 1.33 2.24 -0.44
H 4.50 2.02 -1.44
H -0.16 -2.24 -1.77
C -0.50 -2.02 -0.76
H 1.98 0.93 1.00
C 2.47 2.51 -1.15
H 3.96 1.79 0.23
O 1.04 -0.13 -0.45
H -0.24 -0.92 1.65
H -0.03 1.46 2.17
H -0.90 0.04 -1.13
H -2.81 0.18 0.44
H -0.86 1.89 0.68
H -3.62 -2.15 0.80
H -2.17 -3.40 -0.79
H 3.48 0.63 -1.00
C -0.32 -0.56 -0.42
C -2.27 -0.49 1.12
H 0.09 -2.62 -0.07
C -2.55 -1.95 0.77

### C[S@](=O)[C@H]1C[C@H]1/C=C/CO, C7H12O2S

Rotational constants (GHz): 1.783, 0.836, 0.638

22
C[S@](=O)[C@H]1C[C@H]1/C=C/CO
H -2.35 1.57 -0.72
H -0.30 0.61 3.83
S -0.23 -0.35 1.69
H -1.18 1.60 2.64
O 3.17 -0.17 -0.72
H 2.42 -1.82 -1.75
C -1.32 -0.40 -0.96
H 0.14 -2.01 -1.21
H 2.56 -0.07 0.02
C -1.45 1.02 -0.48
C -0.00 -0.95 -1.36
H -2.18 -0.82 -1.46
H -0.54 1.60 -0.42
H 0.92 0.86 -1.88
H 2.95 -0.44 -2.72
H -2.52 -0.36 0.93
C 2.43 -0.73 -1.80
C -1.56 -0.10 0.51
C -1.00 0.60 3.01
C 1.03 -0.21 -1.75
H -1.93 0.11 3.31
O 0.94 0.46 1.26